# Geometry (calculated, gas phase, Å, at the energy minimum)

22
C6H10O5S
C -0.6249 -0.9848 -0.8236
O 0.8748 -1.0930 1.7961
H -1.4386 -1.0947 -3.7169
H -0.9939 -1.1725 0.1826
H 2.4079 -0.4454 3.7997
H 1.7223 1.4326 0.1023
C 1.0533 0.0869 1.6219
O 1.4487 0.9318 2.5760
H -2.2198 0.5073 -3.8423
C -1.4586 -0.0791 -3.3330
C 0.8572 0.8090 0.3130
O -1.9458 1.2291 -1.1393
H 1.9630 1.1306 4.5145
H 0.7172 -0.1140 4.2151
O 1.4050 -0.2095 -1.7676
H -0.4625 -1.9251 -1.3445
H -0.0205 1.4539 0.4036
H -0.4846 0.3938 -3.4159
C 0.6377 -0.1462 -0.8350
O -3.1311 -0.9199 -1.5282
S -1.9524 -0.1172 -1.6411
C 1.6457 0.3261 3.8626
SMILES: COC(=O)CC(=O)CS(C)(=O)=O

27
C9H15NO2
N 2.0203 -0.2727 -1.3865
C 0.5226 0.1952 0.5455
H -2.8058 -0.3208 -0.3199
O 1.1785 2.2715 -1.9817
H 0.4115 -1.4767 -0.8245
C 0.3378 -0.3331 1.9701
C -1.8926 -0.4005 0.2592
H 1.1951 1.0574 0.5802
C -1.7564 -1.4054 1.1269
H 2.8907 0.0457 -0.9760
H 1.3094 -0.5505 2.4175
H -0.1289 0.4468 2.5750
H 0.0195 -2.4558 1.6567
H 1.7612 -1.5516 0.2938
H -1.1342 1.5459 0.6106
H 1.4440 1.3216 -1.9260
H 2.2729 -0.9708 -2.0741
C -0.1140 2.3934 -1.6647
C -0.5438 -1.5787 1.9918
O -0.6313 3.4728 -1.5401
C -0.8498 0.6635 0.0265
C 1.1783 -0.8740 -0.3369
H -2.5526 -2.1336 1.2232
H -0.4967 0.3067 -2.0903
H -0.8515 -1.8005 3.0151
C -0.8762 1.1009 -1.4460
H -1.9084 1.3032 -1.7253
SMILES: NC[C@@H]1CCC=C[C@@H]1CC(=O)O

27
C9H15NO2
H -1.7526 -0.4928 2.9979
C 0.2719 -1.4045 -2.4074
H -2.3426 0.3359 1.7414
C 0.5817 0.4298 -0.0491
H 1.8441 -0.0812 -3.2616
C 0.0795 1.8608 0.3026
H -0.9935 1.8495 0.4888
H -1.7636 -1.8988 1.0405
C -0.1168 -1.8050 -0.9932
H 0.7172 -2.2536 -2.9279
H -0.2579 1.1717 2.5148
C -1.0082 -1.1240 1.2025
H 1.2479 0.0992 0.7569
O 0.4444 1.8460 2.6799
C 1.2418 -0.2618 -2.3802
H -0.6185 -1.1287 -2.9810
H -0.1552 -1.6023 1.6882
H -1.4024 -0.1280 -0.6627
H -0.9158 -2.5487 -1.0133
C -0.5520 -0.6028 -0.1565
C 0.7850 2.4203 1.5191
N -1.4937 -0.0746 2.1124
O 1.6144 3.2899 1.4663
H 0.7452 -2.2722 -0.5073
C 1.3990 0.5200 -1.3120
H 0.2660 2.5398 -0.5252
H 2.1347 1.3159 -1.3336
SMILES: NC[C@@H]1CCC=C[C@H]1CC(=O)O

49
C15H25N5O2S2
C 2.6774 -3.0515 -2.8663
H -0.0325 3.8124 2.7775
H -1.3157 0.5895 -2.4386
C -1.8215 2.8077 3.3204
H 0.2181 -1.5740 -2.2854
H -2.4718 -0.6959 -0.9185
S 2.4349 -1.7017 -4.0548
H 3.3614 -3.3051 -0.8454
H -1.3555 -2.0583 -1.0111
H 0.0642 -0.9851 0.7558
N -1.8336 -0.3036 4.2764
C 3.0250 -2.4976 -1.4977
H 0.2510 0.0184 -4.3513
H 1.6968 0.9767 -4.6248
O -2.6181 2.3849 5.3247
N -1.2441 -1.2601 5.0156
S 0.1667 1.7140 1.7479
O -2.0565 0.2232 2.0182
C 0.2786 0.1870 -1.0341
C -0.7763 3.1629 2.3207
H 2.1923 -1.1626 -0.0410
C -1.5467 -0.5384 2.9887
H -1.8021 1.3868 0.4320
C -0.5798 -0.3811 0.1171
C 1.0410 0.5815 -3.8468
H -2.3380 2.5631 6.2267
H 1.1882 -2.5512 -0.3861
C -1.7277 -1.2679 -0.3628
C 0.4198 1.7049 -3.0324
H -2.3179 0.4733 4.7096
H -0.1395 2.3750 -3.6867
H 2.6840 0.1522 -2.5365
C 1.8237 -0.3777 -2.9573
H 3.4836 -3.6621 -3.2683
H 1.7783 -3.6670 -2.8154
N -0.8014 -1.6132 2.9004
H 1.0816 0.7782 -0.5788
C 0.9797 -0.9439 -1.8142
C -1.1470 0.7305 1.0025
H -2.2225 -1.7424 0.4805
H -2.7758 2.4094 2.9907
N -0.6290 -2.0315 4.1862
H -0.9347 1.9437 -1.3830
C 1.8279 -1.7992 -0.8521
C -0.4928 1.1275 -1.9591
N -1.5490 2.9051 4.5600
H 1.2055 2.3007 -2.5588
H 3.8618 -1.8051 -1.6042
H -1.2120 3.6675 1.4599
SMILES: C[C@@H]([C@@H]1CCC[C@@H]2SCCC[C@@H]12)[C@@H](Oc1nnn[nH]1)SC/C=N/O

49
C15H25N5O2S2
S -1.1759 -2.7511 0.3983
H -0.4125 1.9246 0.8247
C -0.2513 2.0236 -0.2490
H 0.3347 0.9490 -2.7063
H -4.1376 -2.5761 -0.7793
O -2.0653 -0.8018 -2.4509
C 1.4874 -0.0387 2.1412
H 1.8569 1.6027 -0.1688
O -0.0516 -2.2951 2.8341
C -3.3016 -1.9221 -0.9887
C 2.3124 -0.9393 -2.2274
N -2.7476 -0.6990 4.2368
N -1.3087 -2.1440 4.7596
H 1.4753 -1.3950 -2.7636
H 2.5675 0.6219 -3.7059
H -0.8358 -2.8168 5.3349
C 0.9690 1.2014 -0.6720
C -2.4298 -1.4520 0.1287
H 2.3900 -0.6476 2.0857
N -1.9431 -0.8638 3.1411
C -1.0632 -1.7682 3.4952
H 1.7618 0.9921 1.9225
H -1.9410 -0.5232 -0.1467
H 3.3300 0.9538 -2.1575
C -0.1547 3.5103 -0.5735
S 1.4999 3.0311 -2.7149
C 0.8132 -0.2951 -0.3157
H 0.6994 3.9470 -0.0511
N -3.1709 -1.6365 -2.2263
H -1.0534 4.0121 -0.2073
N -2.3796 -1.4522 5.2073
H 1.1239 -0.0704 3.1665
H 3.2121 -1.4856 -2.5139
C 0.1081 -1.9974 1.4156
H -2.1043 -0.6743 -3.4017
H -1.1383 1.6064 -0.7410
H 0.0643 4.8365 -2.2748
C 1.2223 1.3215 -2.1808
C 2.4406 0.5222 -2.6267
H -0.8680 3.3769 -2.6084
C 2.0688 -1.0668 -0.7300
H -0.4957 0.0280 1.3634
H -3.0042 -1.3086 1.0370
H 1.9736 -2.1239 -0.4776
H 0.9798 -2.6077 1.1910
C -0.0087 3.7710 -2.0617
H 2.9378 -0.6815 -0.1879
C 0.4202 -0.5225 1.1599
H -0.0064 -0.6757 -0.9338
SMILES: C[C@@H]([C@@H]1CCC[C@@H]2SCCC[C@@H]12)[C@@H](Oc1nnn[nH]1)SC/C=N\O

49
C15H25N5O2S2
H 3.4518 -2.0448 0.7979
C -1.3583 2.4936 0.1198
N -0.3059 -0.2014 -4.7598
H 2.5466 -4.1321 -0.2226
C 1.6819 1.8694 2.3465
H 1.7490 -0.6890 -2.5151
C -1.2845 -0.3304 1.0709
H -2.4129 1.0314 2.2994
H 2.4702 1.1638 2.0745
H 2.6734 3.5258 1.3554
C -0.2031 -1.4159 -3.0253
O 3.5797 0.0707 -0.2384
H 0.3594 0.3518 3.1059
C 0.3347 1.1534 2.3641
H 1.9097 2.2451 3.3465
H -0.2682 1.0877 -1.0659
C -2.6375 1.6674 0.2573
C -0.2246 -1.8177 -0.7274
O -0.4557 -2.3167 -2.0705
C -2.5049 0.5708 1.3140
H -1.4416 3.1910 -0.7135
C -2.5610 -2.2965 0.0681
H -2.8830 1.2271 -0.7118
H 0.5467 -1.0568 -0.7943
H -1.8689 -0.5837 -0.9940
H -1.2113 3.0938 1.0202
H -3.4709 2.3230 0.5122
N 2.8283 -0.9496 -0.8175
H -2.2969 -2.9047 0.9350
C 2.0811 -3.2038 -0.5436
C 1.6990 3.0393 1.3745
H 0.9615 3.7909 1.6587
H -1.1706 -1.0037 1.9274
H -3.5403 -1.8598 0.2500
C 2.8886 -2.0241 -0.1307
H -0.4380 1.8532 2.6881
S 1.3893 2.5368 -0.3377
N 0.9374 -0.7100 -3.1316
H 1.9259 -3.2438 -1.6198
H -3.4156 -0.0271 1.3450
H 3.1124 0.8777 -0.5184
S 0.4459 -3.1493 0.2658
H -2.6423 -2.9495 -0.7991
C -1.5117 -1.2160 -0.1754
C -0.1462 1.5902 -0.1011
N -0.9957 -1.1172 -4.0219
H 0.8433 -0.1036 0.7668
N 0.8429 0.0579 -4.2349
C -0.0093 0.5354 1.0060
SMILES: C[C@@H]([C@@H]1CCC[C@H]2SCCC[C@@H]12)[C@H](Oc1nnn[nH]1)SC/C=N/O